Calculated tautomeric equilibria (isolated molecules, 298.15 K, ±0.5 kcal/mol):

| tautomer A | tautomer B | ΔH (A to B) (kcal/mol) | ΔG (A to B) (kcal/mol) | B at equilibrium (%) |
| --- | --- | --- | --- | --- |
| C=C(O)Nc1nc(O)cs1 | CC(=O)Nc1nc(O)cs1 | -23.6 | -23.9 | >99 |
| CC(=O)N=C1NC(=O)CS1 | CC(=O)Nc1nc(O)cs1 | 5.1 | 5.0 | <1 |
| CC(O)=NC1=NC(=O)CS1 | CC(=O)Nc1nc(O)cs1 | -0.5 | -0.9 | 82 |
| C=C(O)N=C1NC(=O)CS1 | CC(=O)Nc1nc(O)cs1 | -14.1 | -14.4 | >99 |